## Calculated effects of one substituent (gas phase, 298.15 K, machine-learned potential, ±0.5 kcal/mol)

### Bond dissociation enthalpy

| substituent | molecule | product | bond dissociation enthalpy (kcal/mol) |
| --- | --- | --- | --- |
| hydroxymethyl | CC(C)CC(O)CCO | CC(C)CC([O])CCO + [H] | 106.3 |
| methoxy | COCC(O)CC(C)C | COCC([O])CC(C)C + [H] | 107.8 |
| fluoro | CC(C)CC(O)CF | CC(C)CC([O])CF + [H] | 108.2 |
| dimethylamino | CC(C)CC(O)CN(C)C | CC(C)CC([O])CN(C)C + [H] | 107.1 |
| methyl | CCC(O)CC(C)C | CCC([O])CC(C)C + [H] | 105.8 |
| formyl | CC(C)CC(O)CC=O | CC(C)CC([O])CC=O + [H] | 109.1 |
| methylthio | CSCC(O)CC(C)C | CSCC([O])CC(C)C + [H] | 108.2 |
| tert-butyl | CC(C)CC(O)CC(C)(C)C | CC(C)CC([O])CC(C)(C)C + [H] | 104.5 |
| nitro | CC(C)CC(O)C[N+](=O)[O-] | CC(C)CC([O])C[N+](=O)[O-] + [H] | 108.5 |
| carbamoyl | CC(C)CC(O)CC(N)=O | CC(C)CC([O])CC(N)=O + [H] | 107.5 |
| amino | CC(C)CC(O)CN | CC(C)CC([O])CN + [H] | 108.4 |
| cyano | CC(C)CC(O)CC#N | CC(C)CC([O])CC#N + [H] | 107.1 |

### Deprotonation enthalpy

| substituent | molecule | product | deprotonation enthalpy (kcal/mol) |
| --- | --- | --- | --- |
| formyl | C=CCNC(=O)CC=O | C=CC[N-]C(=O)CC=O | 349.1 |
| acetamido | C=CCNC(=O)CNC(C)=O | C=CC[N-]C(=O)CNC(C)=O | 347.0 |
| hydroxy | C=CCNC(=O)CO | C=CC[N-]C(=O)CO | 348.4 |
| isopropyl | C=CCNC(=O)CC(C)C | C=CC[N-]C(=O)CC(C)C | 356.4 |
| mercapto | C=CCNC(=O)CS | C=CC[N-]C(=O)CS | 350.5 |
| cyclopropyl | C=CCNC(=O)CC1CC1 | C=CC[N-]C(=O)CC1CC1 | 356.8 |
| ethyl | C=CCNC(=O)CCC | C=CC[N-]C(=O)CCC | 357.0 |
| tert-butyl | C=CCNC(=O)CC(C)(C)C | C=CC[N-]C(=O)CC(C)(C)C | 355.6 |
| azidocarbonyl | C=CCNC(=O)CC(=O)N=[N+]=[N-] | C=CC[N-]C(=O)CC(=O)N=[N+]=[N-] | 348.6 |
| carboxy | C=CCNC(=O)CC(=O)O | C=CC[N-]C(=O)CC(=O)O | 335.7 |
| azido | C=CCNC(=O)CN=[N+]=[N-] | C=CC[N-]C(=O)CN=[N+]=[N-] | 349.1 |
| vinyl | C=CCNC(=O)CC=C | C=CC[N-]C(=O)CC=C | 355.5 |

| substituent | molecule | product | deprotonation enthalpy (kcal/mol) |
| --- | --- | --- | --- |
| nitro | CC(=O)CNC(=O)c1cccc([N+](=O)[O-])c1 | CC(=O)[CH-]NC(=O)c1cccc([N+](=O)[O-])c1 | 343.2 |
| methoxycarbonyl | COC(=O)c1cccc(C(=O)NCC(C)=O)c1 | COC(=O)c1cccc(C(=O)N[CH-]C(C)=O)c1 | 347.2 |
| H | CC(=O)CNC(=O)c1ccccc1 | CC(=O)[CH-]NC(=O)c1ccccc1 | 349.7 |
| ethyl | CCc1cccc(C(=O)NCC(C)=O)c1 | CCc1cccc(C(=O)N[CH-]C(C)=O)c1 | 350.0 |
| carboxy | CC(=O)CNC(=O)c1cccc(C(=O)O)c1 | CC(=O)[CH-]NC(=O)c1cccc(C(=O)O)c1 | 346.6 |
| methylthio | CSc1cccc(C(=O)NCC(C)=O)c1 | CSc1cccc(C(=O)N[CH-]C(C)=O)c1 | 348.2 |
| cyclopropyl | CC(=O)CNC(=O)c1cccc(C2CC2)c1 | CC(=O)[CH-]NC(=O)c1cccc(C2CC2)c1 | 348.7 |
| bromo | CC(=O)CNC(=O)c1cccc(Br)c1 | CC(=O)[CH-]NC(=O)c1cccc(Br)c1 | 346.3 |
| carbamoyl | CC(=O)CNC(=O)c1cccc(C(N)=O)c1 | CC(=O)[CH-]NC(=O)c1cccc(C(N)=O)c1 | 345.3 |
| methylsulfonyl | CC(=O)CNC(=O)c1cccc(S(C)(=O)=O)c1 | CC(=O)[CH-]NC(=O)c1cccc(S(C)(=O)=O)c1 | 343.7 |
| aminomethyl | CC(=O)CNC(=O)c1cccc(CN)c1 | CC(=O)[CH-]NC(=O)c1cccc(CN)c1 | 348.6 |
| fluoro | CC(=O)CNC(=O)c1cccc(F)c1 | CC(=O)[CH-]NC(=O)c1cccc(F)c1 | 347.0 |